Enthalpies of isomers (computed, isolated molecules, 298.15 K, ±0.3 kcal/mol)

C12H19F3NOPS:

isomer: enthalpy above the lowest of these (kcal/mol)
- CC(C)[C@]1(P(C)C)S[C@@H](OC(F)(F)F)CC[C@@H]1C#N: 1.7
- CC(C)[C@]1(P(C)C)S[C@@H](OC(F)(F)F)CC[C@H]1C#N: 0.7
- CC(C)[C@]1(P(C)C)S[C@H](OC(F)(F)F)CC[C@H]1C#N: 0.5
- CC(C)[C@]1(P(C)C)S[C@H](OC(F)(F)F)CC[C@@H]1C#N: 0.0

C14H28Si:

- C[Si](C)(C)[C@H]1CCC[C@@H]2CCCC[C@H]2C1: 4.7
- C[Si](C)(C)[C@H]1CCC[C@@H]2CCCC[C@@H]2C1: 2.7
- C[Si](C)(C)[C@H]1CCC[C@H]2CCCC[C@H]2C1: 0.9
- C[Si](C)(C)[C@H]1CCC[C@H]2CCCC[C@@H]2C1: 0.0

C9H9NO2:

- O=C(/C=C/O)Cc1ccncc1: 8.0
- O=C(/C=C\O)Cc1ccncc1: 0.0

C10H9BClNO4:

- O=C1NC(=O)[C@H](c2ccc(Cl)cc2)[C@@H]1B(O)O: 1.4
- O=C1NC(=O)[C@H](c2ccc(Cl)cc2)[C@H]1B(O)O: 0.0